## Bond dissociation enthalpy by substituent (computed, gas phase, 298.15 K, ±0.018 eV)

| substituent | molecule | product | bond dissociation enthalpy (eV) |
| --- | --- | --- | --- |
| allyl | C=CCCC(C)CO | C=CCCC(C)C[O] + [H] | 4.525 |
| H | CC(C)CO | CC(C)C[O] + [H] | 4.530 |
| benzyl | CC(CO)CCc1ccccc1 | CC(C[O])CCc1ccccc1 + [H] | 4.540 |
| mercapto | CC(CO)CS | CC(C[O])CS + [H] | 4.543 |
| formyl | CC(CO)CC=O | CC(C[O])CC=O + [H] | 4.547 |
| vinyl | C=CCC(C)CO | C=CCC(C)C[O] + [H] | 4.549 |
| chloro | CC(CO)CCl | CC(C[O])CCl + [H] | 4.556 |
| carboxy | CC(CO)CC(=O)O | CC(C[O])CC(=O)O + [H] | 4.556 |
| trifluoromethyl | CC(CO)CC(F)(F)F | CC(C[O])CC(F)(F)F + [H] | 4.565 |
| methylthio | CSCC(C)CO | CSCC(C)C[O] + [H] | 4.582 |
| methoxy | COCC(C)CO | COCC(C)C[O] + [H] | 4.590 |
| cyanomethyl | CC(CO)CCC#N | CC(C[O])CCC#N + [H] | 4.592 |
| carboxymethyl | CC(CO)CCC(=O)O | CC(C[O])CCC(=O)O + [H] | 4.614 |
| amino | CC(CN)CO | CC(CN)C[O] + [H] | 4.632 |
| acetoxy | CC(=O)OCC(C)CO | CC(=O)OCC(C)C[O] + [H] | 4.664 |
| acetamido | CC(=O)NCC(C)CO | CC(=O)NCC(C)C[O] + [H] | 4.721 |